Acidities (calculated, gas phase, 298.15 K, machine-learned potential, ±2 kJ/mol)

OCC(Cl)CF

ion formed: atom | deprotonation enthalpy (kJ/mol)
[O-]CC(Cl)CF: O | 1511.4

CCCC(O)CC

CCCC([O-])CC: O | 1559.3

COC(=O)CNCCc1ccccc1

COC(=O)[CH-]NCCc1ccccc1: C | 1536.5
COC(=O)C[N-]CCc1ccccc1: N | 1584.8

C=CCC=CCC(C)=O

C=CCC=C[CH-]C(C)=O: C | 1477.9
C=CCC=CCC([CH2-])=O: C | 1524.6

CC(=O)Nc1ncc(CN)cn1

CC(=O)[N-]c1ncc(CN)cn1: N | 1468.3
[CH2-]C(=O)Nc1ncc(CN)cn1: C | 1531.4
CC(=O)Nc1ncc(C[NH-])cn1: N | 1584.3

CS(=O)(=O)C1CC(S)C(=O)O1

CS(=O)(=O)C1CC([S-])C(=O)O1: S | 1387.2
CS(=O)(=O)C1C[C-](S)C(=O)O1: C | 1432.6
[CH2-]S(=O)(=O)C1CC(S)C(=O)O1: C | 1473.0
CS(=O)(=O)[C-]1CC(S)C(=O)O1: C | 1488.9

CCc1cc2cncnc2cc1C(=O)C1CCCC1P(C)C

CCc1cc2cncnc2cc1C(=O)[C-]1CCCC1P(C)C: C | 1442.0

C=CC(C)(C)CO

C=CC(C)(C)C[O-]: O | 1557.0

OCc1cscc1Cc1ccccc1

[O-]Cc1cscc1Cc1ccccc1: O | 1524.7